## Conformers of NCC(=O)OC[C@H]1CC[C@@H]1OCC=O (computed, isolated molecules, atoms numbered as in the SMILES, hydrogens last, ±0.4 kJ/mol)

conformer: shape | ΔE (kJ/mol)
1: H15-N1-C2-C3 62°; N1-C2-C3-O4 178°; C2-C3-O5-C6 172°; C3-O5-C6-C7 -74°; O5-C6-C7-C8 -153°; hydrogen bond N1-H···O14 2.27 Å | 0.0
2: H15-N1-C2-C3 60°; N1-C2-C3-O4 4°; C2-C3-O5-C6 -179°; C3-O5-C6-C7 -178°; O5-C6-C7-C8 -52° | 0.1
3: H15-N1-C2-C3 55°; N1-C2-C3-O4 -3°; C2-C3-O5-C6 -180°; C3-O5-C6-C7 178°; O5-C6-C7-C8 -55° | 0.8
4: H15-N1-C2-C3 155°; N1-C2-C3-O4 -20°; C2-C3-O5-C6 176°; C3-O5-C6-C7 179°; O5-C6-C7-C8 -53° | 2.9
5: H15-N1-C2-C3 57°; N1-C2-C3-O4 -2°; C2-C3-O5-C6 179°; C3-O5-C6-C7 -93°; O5-C6-C7-C8 73° | 6.8